Bonds broken and formed, computed (gas phase, 298.15 K, bond dissociation enthalpies in kcal/mol, ±0.5 kcal/mol):

C#CCCC(C)SC + N → CSC(C)N + C#CCC; broken C-C in C#CCCC(C)SC 83.4, N-H in N 107.2; formed C-N in CSC(C)N 81.3, C-H in C#CCC 102.4; ΔH 190.6 - 183.7 = 6.9 kcal/mol